## Conformers (calculated, gas phase, atoms numbered as in the SMILES, hydrogens last, ±0.4 kJ/mol)

### O/N=C/OCCc1nncs1

| conformer | shape | ΔE (kJ/mol) |
| --- | --- | --- |
| 1 | H12-O1-N2-C3 180°; N2-C3-O4-C5 1°; C3-O4-C5-C6 179°; O4-C5-C6-C7 -69°; C5-C6-C7-N8 -120° | 0.00 |
| 2 | H12-O1-N2-C3 -180°; N2-C3-O4-C5 -1°; C3-O4-C5-C6 78°; O4-C5-C6-C7 60°; C5-C6-C7-N8 88° | 2.44 |
| 3 | H12-O1-N2-C3 -179°; N2-C3-O4-C5 1°; C3-O4-C5-C6 -79°; O4-C5-C6-C7 -179°; C5-C6-C7-N8 91° | 3.67 |
| 4 | H12-O1-N2-C3 178°; N2-C3-O4-C5 0°; C3-O4-C5-C6 180°; O4-C5-C6-C7 179°; C5-C6-C7-N8 80° | 4.48 |
| 5 | H12-O1-N2-C3 179°; N2-C3-O4-C5 -1°; C3-O4-C5-C6 79°; O4-C5-C6-C7 173°; C5-C6-C7-N8 95° | 6.54 |

### O/N=C/OCc1cccnn1

| conformer | shape | ΔE (kJ/mol) |
| --- | --- | --- |
| 1 | H12-O1-N2-C3 -180°; N2-C3-O4-C5 0°; C3-O4-C5-C6 179°; O4-C5-C6-C7 -1° | 0.00 |
| 2 | H12-O1-N2-C3 -180°; N2-C3-O4-C5 0°; C3-O4-C5-C6 -180°; O4-C5-C6-C7 -16° | 0.20 |
| 3 | H12-O1-N2-C3 179°; N2-C3-O4-C5 3°; C3-O4-C5-C6 -77°; O4-C5-C6-C7 -17° | 1.40 |
| 4 | H12-O1-N2-C3 177°; N2-C3-O4-C5 1°; C3-O4-C5-C6 -86°; O4-C5-C6-C7 91° | 4.60 |
| 5 | H12-O1-N2-C3 175°; N2-C3-O4-C5 2°; C3-O4-C5-C6 -90°; O4-C5-C6-C7 82° | 4.65 |

### O/N=C\OCc1cccnn1

| conformer | shape | ΔE (kJ/mol) |
| --- | --- | --- |
| 1 | H12-O1-N2-C3 180°; N2-C3-O4-C5 -177°; C3-O4-C5-C6 -176°; O4-C5-C6-C7 1° | 0.00 |
| 2 | H12-O1-N2-C3 -180°; N2-C3-O4-C5 -28°; C3-O4-C5-C6 99°; O4-C5-C6-C7 -4° | 7.56 |
| 3 | H12-O1-N2-C3 1°; N2-C3-O4-C5 175°; C3-O4-C5-C6 -69°; O4-C5-C6-C7 -61° | 8.08 |

### O/N=C/OCc1ncon1

| conformer | shape | ΔE (kJ/mol) |
| --- | --- | --- |
| 1 | H11-O1-N2-C3 -180°; N2-C3-O4-C5 0°; C3-O4-C5-C6 -178°; O4-C5-C6-N7 68° | 0.00 |
| 2 | H11-O1-N2-C3 -179°; N2-C3-O4-C5 -1°; C3-O4-C5-C6 -70°; O4-C5-C6-N7 -37° | 2.66 |
| 3 | H11-O1-N2-C3 -178°; N2-C3-O4-C5 -171°; C3-O4-C5-C6 79°; O4-C5-C6-N7 -65° | 17.37 |

### O/N=C\OCc1ncon1

| conformer | shape | ΔE (kJ/mol) |
| --- | --- | --- |
| 1 | H11-O1-N2-C3 179°; N2-C3-O4-C5 -179°; C3-O4-C5-C6 79°; O4-C5-C6-N7 -68° | 0.00 |
| 2 | H11-O1-N2-C3 -180°; N2-C3-O4-C5 178°; C3-O4-C5-C6 -72°; O4-C5-C6-N7 -73° | 1.05 |
| 3 | H11-O1-N2-C3 180°; N2-C3-O4-C5 -175°; C3-O4-C5-C6 -172°; O4-C5-C6-N7 69° | 5.32 |
| 4 | H11-O1-N2-C3 0°; N2-C3-O4-C5 -180°; C3-O4-C5-C6 -76°; O4-C5-C6-N7 71° | 5.90 |
| 5 | H11-O1-N2-C3 176°; N2-C3-O4-C5 -41°; C3-O4-C5-C6 -49°; O4-C5-C6-N7 -46° | 6.01 |

### O/N=C/ON(/C=N/O)c1ccccc1

| conformer | shape | ΔE (kJ/mol) |
| --- | --- | --- |
| 1 | H15-O1-N2-C3 -177°; N2-C3-O4-N5 -3°; C3-O4-N5-C6 -91°; O4-N5-C6-N7 7°; C6-N7-O8-H18 -179° | 0.00 |
| 2 | H15-O1-N2-C3 -179°; N2-C3-O4-N5 -4°; C3-O4-N5-C6 -108°; O4-N5-C6-N7 22°; C6-N7-O8-H18 180° | 0.89 |
| 3 | H15-O1-N2-C3 -180°; N2-C3-O4-N5 -3°; C3-O4-N5-C6 94°; O4-N5-C6-N7 175°; C6-N7-O8-H18 -179° | 3.68 |